# Enthalpies of isomers, computed (isolated molecules, 298.15 K)

## C8H10N4O3 (±1 kJ/mol)

isomer,enthalpy above the lowest of these (kJ/mol)
NC(=O)c1cnc(/C=N/O)c(CCO)n1,0
NC(=O)c1cnc(/C=N\O)c(CCO)n1,11

## C10H14N2O2 (±1 kJ/mol)

isomer,enthalpy above the lowest of these (kJ/mol)
CO/C(Cc1ccncc1)=N/CCO,0
CO/C(Cc1ccncc1)=N\CCO,15

## C14H16F2N2O5 (±1.4 kJ/mol)

isomer,enthalpy above the lowest of these (kJ/mol)
COc1ccc(OC(=O)N[C@H]2O[C@@H](F)CC[C@@]2(F)C(C)=O)cn1,0
COc1ccc(OC(=O)N[C@H]2O[C@H](F)CC[C@]2(F)C(C)=O)cn1,2
COc1ccc(OC(=O)N[C@H]2O[C@@H](F)CC[C@]2(F)C(C)=O)cn1,11
COc1ccc(OC(=O)N[C@H]2O[C@H](F)CC[C@@]2(F)C(C)=O)cn1,11

## C12H10ClNO (±1 kJ/mol)

isomer,enthalpy above the lowest of these (kJ/mol)
C#CC[C@H]1NC(=O)[C@H]1c1ccc(Cl)cc1,0
C#CC[C@H]1NC(=O)[C@@H]1c1ccc(Cl)cc1,0

## C9H9F3N2O (±3 kJ/mol)

isomer,enthalpy above the lowest of these (kJ/mol)
N=C(Cc1ccc(N)cc1)OC(F)(F)F,0
Nc1ccc([C@H]2N[C@@H]2OC(F)(F)F)cc1,100
NC/C(=N\O)c1ccc(C(F)(F)F)cc1,156
Nc1ccc([C@H]2C[N@]2OC(F)(F)F)cc1,232

## C10H8F3NO2 (±3 kJ/mol)

isomer,enthalpy above the lowest of these (kJ/mol)
NC(=O)c1cccc(C(=O)CC(F)(F)F)c1,0
O=[N+]([O-])c1cccc(/C=C/CC(F)(F)F)c1,344

## C9H13NO3 (±2 kJ/mol)

isomer,enthalpy above the lowest of these (kJ/mol)
O=C[C@H]1[C@H]2CCN[C@H]2C[C@H]1C(=O)O,0
NC[C@H](O)[C@H](O)Oc1ccccc1,41
CC#CCC(=O)C[C@H](O)NC(C)=O,120
C=C[C@H](OC/C=C/C1CC1)[N+](=O)[O-],513

## C7H3F3N4O (±1 kJ/mol)

isomer,enthalpy above the lowest of these (kJ/mol)
N#Cc1c(/C=N/O)cnnc1C(F)(F)F,0
N#Cc1c(/C=N\O)cnnc1C(F)(F)F,12